Isomers of C4H8F3NO3S (calculated, gas phase, 298.15 K, ±2 kJ/mol):

| isomer | enthalpy above the lowest of these (kJ/mol) |
| --- | --- |
| COCNS(=O)(=O)CC(F)(F)F | 47 |
| O=S(=O)(CCO)NCC(F)(F)F | 0 |